## Computed heats of reaction (isolated molecules, 298.15 K, from a machine-learned potential, ±0.6 kcal/mol)

| reaction | ΔH (kcal/mol) | ΔG (kcal/mol) |
| --- | --- | --- |
| Nc1cnnnc1 + 2 water, O -> O=[N+]([O-])c1cnnnc1 + 3 hydrogen, [H][H] | 119.4 | 116.4 |
| O=[N+]([O-])c1cnnnc1Cl + hydrogen chloride, Cl -> O=[N+]([O-])c1cnnnc1 + chlorine, ClCl | 23.4 | 23.2 |
| O=[N+]([O-])c1cnnnc1[N+](=O)[O-] + water, O -> O=[N+]([O-])c1cnnnc1 + nitric acid, O[N+](=O)[O-] | 15.2 | 14.2 |
| Nc1nc(F)no1 + 2 water, O -> O=[N+]([O-])c1nc(F)no1 + 3 hydrogen, [H][H] | 134.9 | 131.4 |
| Nc1ncn[nH]1 + 2 water, O -> O=[N+]([O-])c1ncn[nH]1 + 3 hydrogen, [H][H] | 120.5 | 117.4 |
| O=[N+]([O-])c1n[nH]c([N+](=O)[O-])n1 + water, O -> O=[N+]([O-])c1ncn[nH]1 + nitric acid, O[N+](=O)[O-] | 18.2 | 17.0 |
| O=[N+]([O-])c1nc(Cl)n[nH]1 + hydrogen chloride, Cl -> O=[N+]([O-])c1ncn[nH]1 + chlorine, ClCl | 25.3 | 24.8 |
| Nc1ncsn1 + 2 water, O -> O=[N+]([O-])c1ncsn1 + 3 hydrogen, [H][H] | 125.9 | 122.4 |
| O=[N+]([O-])c1nsc(Cl)n1 + hydrogen chloride, Cl -> O=[N+]([O-])c1ncsn1 + chlorine, ClCl | 25.7 | 25.2 |
| O=[N+]([O-])c1nsc([N+](=O)[O-])n1 + water, O -> O=[N+]([O-])c1ncsn1 + nitric acid, O[N+](=O)[O-] | 18.0 | 16.8 |